Tautomers (computed, isolated molecules, 298.15 K, machine-learned potential, ±1.7 kJ/mol):

tautomer A: tautomer B; ΔH (A to B) (kJ/mol); ΔG (A to B) (kJ/mol)
CP(C)NC(S)=NCO: CP(C)NC(=S)NCO; -65.6; -63.6
CP(C)N=C(S)NCO: CP(C)NC(=S)NCO; -43.2; -42.5